## Conformers, computed (gas phase, atoms numbered as in the SMILES, hydrogens last, ±0.4 kJ/mol)

### CC#CCOC(=O)CCC(=O)O

conformer: shape, energy above the lowest (kJ/mol)
1: C3-C4-O5-C6 82°; C4-O5-C6-O7 2°; O5-C6-C8-C9 -166°; C6-C8-C9-C10 67°; C8-C9-C10-O11 10°, 0.0
2: C3-C4-O5-C6 -179°; C4-O5-C6-O7 -1°; O5-C6-C8-C9 -167°; C6-C8-C9-C10 67°; C8-C9-C10-O11 12°, 0.1
3: C3-C4-O5-C6 -179°; C4-O5-C6-O7 -1°; O5-C6-C8-C9 -167°; C6-C8-C9-C10 67°; C8-C9-C10-O11 11°, 0.1
4: C3-C4-O5-C6 81°; C4-O5-C6-O7 4°; O5-C6-C8-C9 179°; C6-C8-C9-C10 -69°; C8-C9-C10-O11 -19°, 1.3

### CC#CCOC(=O)CCC(C)=O

1: C3-C4-O5-C6 81°; C4-O5-C6-O7 2°; O5-C6-C8-C9 -168°; C6-C8-C9-C10 66°; C8-C9-C10-C11 -163°, 0.0
2: C3-C4-O5-C6 179°; C4-O5-C6-O7 0°; O5-C6-C8-C9 169°; C6-C8-C9-C10 -66°; C8-C9-C10-C11 161°, 0.1
3: C3-C4-O5-C6 178°; C4-O5-C6-O7 -1°; O5-C6-C8-C9 -177°; C6-C8-C9-C10 67°; C8-C9-C10-C11 -152°, 0.2
4: C3-C4-O5-C6 -80°; C4-O5-C6-O7 -4°; O5-C6-C8-C9 -180°; C6-C8-C9-C10 67°; C8-C9-C10-C11 -149°, 0.8
5: C3-C4-O5-C6 -80°; C4-O5-C6-O7 -5°; O5-C6-C8-C9 178°; C6-C8-C9-C10 67°; C8-C9-C10-C11 -149°, 0.9

### CC#CCOC(=O)CCO

1: C3-C4-O5-C6 179°; C4-O5-C6-O7 -1°; O5-C6-C8-C9 168°; C6-C8-C9-O10 64°; C8-C9-O10-H20 -63°; hydrogen bond O10-H···O7 2.13 Å, 0.0
2: C3-C4-O5-C6 -81°; C4-O5-C6-O7 -2°; O5-C6-C8-C9 -176°; C6-C8-C9-O10 -63°; C8-C9-O10-H20 66°; hydrogen bond O10-H···O7 2.17 Å, 0.1
3: C3-C4-O5-C6 -180°; C4-O5-C6-O7 0°; O5-C6-C8-C9 41°; C6-C8-C9-O10 -74°; C8-C9-O10-H20 58°, 7.0
4: C3-C4-O5-C6 -86°; C4-O5-C6-O7 -5°; O5-C6-C8-C9 -71°; C6-C8-C9-O10 73°; C8-C9-O10-H20 -50°, 8.9
5: C3-C4-O5-C6 180°; C4-O5-C6-O7 0°; O5-C6-C8-C9 -180°; C6-C8-C9-O10 179°; C8-C9-O10-H20 178°, 11.4